Calculated positions (Å) and forces (kcal/mol/Å, ±0.2), a distorted molecule. Atoms in the order of the SMILES, hydrogens last

## C[S@@](=O)[C@@H]1COC(=O)[C@@H]1S(C)(=O)=O

Energy above the relaxed shape: 205.2 kcal/mol

atom x y z Fx Fy Fz
C1 2.673 0.940 0.061 133.0 -26.0 6.6
S2 1.993 -0.377 0.944 -14.0 -25.7 56.1
O3 2.437 -0.328 2.389 -6.5 4.1 -31.2
C4 0.310 0.333 1.041 7.7 36.3 69.1
C5 -0.699 -0.335 2.223 120.2 -55.0 -107.6
O6 -1.872 -0.054 1.807 -130.3 48.4 -35.5
C7 -2.033 0.361 0.308 947.8 -281.1 445.5
O8 -2.885 0.627 -0.020 -943.1 286.7 -385.7
C9 -0.533 0.385 -0.150 -47.9 105.3 -24.6
S10 -0.436 -0.895 -1.219 125.2 -137.4 -63.8
C11 -1.734 -0.814 -2.506 113.6 119.6 -51.0
O12 0.919 -0.704 -1.962 -99.4 -14.2 47.9
O13 -0.606 -2.178 -0.373 -0.7 95.3 -62.8
H14 2.335 0.805 -0.916 -15.0 10.6 -38.7
H15 4.009 0.698 -0.018 -93.4 11.1 6.8
H16 2.647 1.870 0.555 -12.1 26.4 7.5
H17 0.427 1.365 1.545 3.1 -25.2 -33.6
H18 -0.479 -1.340 1.938 7.0 -33.0 32.0
H19 -0.298 0.029 3.089 7.0 19.5 57.6
H20 -0.482 1.419 -0.737 2.4 -51.6 20.0
H21 -1.573 -1.510 -3.260 7.6 -40.7 -14.6
H22 -1.601 0.283 -3.181 -3.4 -67.4 53.4
H23 -2.598 -0.757 -2.056 -108.8 -5.9 46.5

Bond to hydrogen, length, relaxed length, force on H away from its neighbour:
C1–H14 1.043 1.087 39.8
C1–H15 1.360 1.087 -94.1
C1–H16 1.053 1.088 27.1
C4–H17 1.154 1.092 -36.9
C5–H18 1.068 1.089 24.0
C5–H19 1.021 1.083 58.5
C9–H20 1.190 1.087 -54.6
C11–H21 1.039 1.088 39.0
C11–H22 1.295 1.086 -85.3
C11–H23 0.976 1.084 117.4